Bond strengths (computed, gas phase, 298.15 K, some bonds left out, from a machine-learned potential, ±0.6 kcal/mol):

COC(=O)c1ccc(C(C)=O)cn1:

bond: radicals formed; bond dissociation enthalpy (kcal/mol)
C-O: [CH3] (methyl radical) + CC(=O)c1ccc(C([O])=O)nc1; 88.0
C-O: C[O] (methoxy radical) + CC(=O)c1ccc([C]=O)nc1; 100.9
C-C: CO[C]=O + CC(=O)c1cc[c]nc1; 99.9
C-C: COC(=O)c1cc[c]cn1 + C[C]=O (acetyl radical); 97.7
C-C: COC(=O)c1ccc([C]=O)cn1 + [CH3] (methyl radical); 86.0
C-H: [CH2]OC(=O)c1ccc(C(C)=O)cn1 + [H] (hydrogen atom); 99.2
C-H: COC(=O)c1[c]cc(C(C)=O)cn1 + [H] (hydrogen atom); 115.0
C-H: COC(=O)c1c[c]c(C(C)=O)cn1 + [H] (hydrogen atom); 112.0
C-H: [CH2]C(=O)c1ccc(C(=O)OC)nc1 + [H] (hydrogen atom); 96.5
C-H: COC(=O)c1ccc(C(C)=O)[c]n1 + [H] (hydrogen atom); 106.3

COC(=O)c1ccc(C(F)(F)F)nc1:

C-O: [CH3] (methyl radical) + [O]C(=O)c1ccc(C(F)(F)F)nc1; 89.8
C-O: C[O] (methoxy radical) + O=[C]c1ccc(C(F)(F)F)nc1; 101.9
C-C: CO[C]=O + FC(F)(F)c1cc[c]cn1; 107.6
C-C: COC(=O)c1cc[c]nc1 + F[C](F)F; 103.8
C-F: COC(=O)c1ccc([C](F)F)nc1 + [F] (fluorine atom); 117.3
C-H: [CH2]OC(=O)c1ccc(C(F)(F)F)nc1 + [H] (hydrogen atom); 99.7
C-H: COC(=O)c1[c]cc(C(F)(F)F)nc1 + [H] (hydrogen atom); 114.2
C-H: COC(=O)c1c[c]c(C(F)(F)F)nc1 + [H] (hydrogen atom); 114.8
C-H: COC(=O)c1[c]nc(C(F)(F)F)cc1 + [H] (hydrogen atom); 109.1

COC(=O)c1ccc(C)cn1:

C-O: [CH3] (methyl radical) + Cc1ccc(C([O])=O)nc1; 87.2
C-O: C[O] (methoxy radical) + Cc1ccc([C]=O)nc1; 100.3
C-C: CO[C]=O + Cc1cc[c]nc1; 100.6
C-C: COC(=O)c1cc[c]cn1 + [CH3] (methyl radical); 104.5
C-H: COC(=O)c1[c]cc(C)cn1 + [H] (hydrogen atom); 114.6
C-H: COC(=O)c1c[c]c(C)cn1 + [H] (hydrogen atom); 112.1
C-H: [CH2]c1ccc(C(=O)OC)nc1 + [H] (hydrogen atom); 89.3
C-H: COC(=O)c1ccc(C)[c]n1 + [H] (hydrogen atom); 106.9

COC(=O)c1ccc(C)nc1:

C-O: [CH3] (methyl radical) + Cc1ccc(C([O])=O)cn1; 88.6
C-C: COC(=O)c1cc[c]nc1 + [CH3] (methyl radical); 100.6
C-H: [CH2]OC(=O)c1ccc(C)nc1 + [H] (hydrogen atom); 99.6
C-H: COC(=O)c1[c]cc(C)nc1 + [H] (hydrogen atom); 113.2
C-H: COC(=O)c1c[c]c(C)nc1 + [H] (hydrogen atom); 113.1
C-H: [CH2]c1ccc(C(=O)OC)cn1 + [H] (hydrogen atom); 90.6
C-H: COC(=O)c1[c]nc(C)cc1 + [H] (hydrogen atom); 107.7

COC(=O)c1ccc(C2CC2)nc1:

C-O: [CH3] (methyl radical) + [O]C(=O)c1ccc(C2CC2)nc1; 88.0
C-O: C[O] (methoxy radical) + O=[C]c1ccc(C2CC2)nc1; 100.5
C-C: CO[C]=O + [c]1ccc(C2CC2)nc1; 108.6
C-C: COC(=O)c1cc[c]nc1 + [CH]1CC1; 111.5
C-H: [CH2]OC(=O)c1ccc(C2CC2)nc1 + [H] (hydrogen atom); 99.3
C-H: COC(=O)c1[c]cc(C2CC2)nc1 + [H] (hydrogen atom); 113.0
C-H: COC(=O)c1c[c]c(C2CC2)nc1 + [H] (hydrogen atom); 113.2
C-H: COC(=O)c1ccc([C]2CC2)nc1 + [H] (hydrogen atom); 100.6
C-H: COC(=O)c1ccc(C2[CH]C2)nc1 + [H] (hydrogen atom); 108.7
C-H: COC(=O)c1[c]nc(C2CC2)cc1 + [H] (hydrogen atom); 108.7

COC(=O)c1ccc(C=O)nc1:

C-O: [CH3] (methyl radical) + [O]C(=O)c1ccc(C=O)nc1; 89.5
C-O: C[O] (methoxy radical) + O=[C]c1ccc(C=O)nc1; 101.7
C-C: CO[C]=O + O=Cc1cc[c]cn1; 107.4
C-C: COC(=O)c1cc[c]nc1 + [CH]=O (formyl radical); 93.6
C-H: [CH2]OC(=O)c1ccc(C=O)nc1 + [H] (hydrogen atom); 99.6
C-H: COC(=O)c1[c]cc(C=O)nc1 + [H] (hydrogen atom); 113.6
C-H: COC(=O)c1c[c]c(C=O)nc1 + [H] (hydrogen atom); 115.4
C-H: COC(=O)c1ccc([C]=O)nc1 + [H] (hydrogen atom); 93.6
C-H: COC(=O)c1[c]nc(C=O)cc1 + [H] (hydrogen atom); 108.9